## Calculated reaction enthalpies from bond strengths (gas phase, 298.15 K, bond dissociation enthalpies in kJ/mol, machine-learned potential, ±1.9 kJ/mol)

NC(=S)NC1CCC1 + [H][H] → C1CCC1 + NC(N)=S
Broken: C-N in NC(=S)NC1CCC1 346.1, H-H in [H][H] 435.4
Formed: C-H in C1CCC1 417.6, N-H in NC(N)=S 402.9
ΔH = 781.5 - 820.5 = -39.0 kJ/mol